**Electron affinities of radicals (computed, isolated molecules, 298.15 K, ±0.4 kcal/mol)**

radical: anion, electron affinity (kcal/mol)
- [C]#CC(=C)C=C: [C-]#CC(=C)C=C, 73.5
- [C]#CC(=C)C=CC(=C)C: [C-]#CC(=C)C=CC(=C)C, 74.2